A relaxed molecule: computed positions (Å); atoms in the order of the SMILES, hydrogens last

Fc1ccc(N2C[C@@H]2S)cc1

F1: at (-3.166, 2.176, 1.220)
C2: at (-2.165, 1.467, 0.666)
C3: at (-0.984, 2.114, 0.348)
C4: at (0.044, 1.380, -0.227)
C5: at (-0.107, 0.014, -0.464)
N6: at (0.937, -0.682, -1.109)
C7: at (1.234, -2.053, -0.737)
C8: at (2.193, -0.963, -0.413)
S9: at (2.412, -0.633, 1.321)
C10: at (-1.308, -0.609, -0.140)
C11: at (-2.350, 0.120, 0.427)
H12: at (-0.882, 3.171, 0.543)
H13: at (0.969, 1.867, -0.505)
H14: at (1.438, -2.730, -1.554)
H15: at (0.693, -2.470, 0.105)
H16: at (3.074, -0.829, -1.024)
H17: at (2.696, 0.670, 1.199)
H18: at (-1.439, -1.663, -0.338)
H19: at (-3.290, -0.346, 0.680)

Bonds of each atom but hydrogen, with their lengths:
F1: C2 1.346
C2: F1 1.346, C3 1.384, C11 1.380
C3: C2 1.384, C4 1.388, H12 1.080
C4: C3 1.388, C5 1.395, H13 1.082
C5: C4 1.395, N6 1.411, C10 1.391
N6: C5 1.411, C7 1.451, C8 1.463
C7: N6 1.451, C8 1.488, H14 1.080, H15 1.084
C8: N6 1.463, C7 1.488, S9 1.779, H16 1.080
S9: C8 1.779, H17 1.339
C10: C5 1.391, C11 1.392, H18 1.080
C11: C2 1.380, C10 1.392, H19 1.079

Aromatic bonds: C2:C3, C2:C11, C3:C4, C4:C5, C5:C10, C10:C11